Reaction enthalpies from bond strengths, computed (gas phase, 298.15 K, bond dissociation enthalpies in kcal/mol, machine-learned potential, ±0.5 kcal/mol)

CC(C)C1CCCC1OP(=O)(O)O + chlorine, ClCl -> CC(C)C1CC(Cl)CC1OP(=O)(O)O + hydrogen chloride, Cl
Broken: C-H in CC(C)C1CCCC1OP(=O)(O)O 96.8, Cl-Cl in chlorine, ClCl 57.8
Formed: C-Cl in CC(C)C1CC(Cl)CC1OP(=O)(O)O 81.4, H-Cl in hydrogen chloride, Cl 103.0
ΔH = 154.6 - 184.4 = -29.8 kcal/mol

CC1CCCC1Br + chlorine, ClCl -> hydrogen chloride, Cl + CC1CCC(Cl)C1Br
Broken: H-C in CC1CCCC1Br 95.7, Cl-Cl in chlorine, ClCl 57.8
Formed: H-Cl in hydrogen chloride, Cl 103.0, C-Cl in CC1CCC(Cl)C1Br 81.3
ΔH = 153.5 - 184.3 = -30.8 kcal/mol